Acidities of CC(=CC1CCCN1)N(N)C(O)=CN (calculated, isolated molecules, 298.15 K, machine-learned potential, ±0.03 eV)

ion formed: atom | deprotonation enthalpy (eV)
CC(=CC1CCCN1)N(N)C([O-])=CN: O | 15.014
CC(=CC1CCCN1)N(N)C(O)=C[NH-]: N | 15.855